Electron affinities of radicals, calculated (isolated molecules, 298.15 K, from a machine-learned potential, ±0.4 kcal/mol)

| radical | anion | electron affinity (kcal/mol) |
| --- | --- | --- |
| NCCO[O] | NCCO[O-] | 33.8 |
| [O]OCC=O | O=CCO[O-] | 43.8 |
| [O]OCCCO | [O-]OCCCO | 47.7 |
| NC(=O)CO[O] | NC(=O)CO[O-] | 52.3 |
| O=C(O)[CH]COO | O=C(O)[CH-]COO | 56.9 |
| [NH]C(=O)COO | [NH-]C(=O)COO | 81.9 |
| [O]C(=O)CCOO | O=C([O-])CCOO | 93.4 |
| [O]C(=O)COO | O=C([O-])COO | 96.9 |